Bond dissociation enthalpy by substituent (computed, gas phase, 298.15 K, machine-learned potential, ±0.5 kcal/mol):

substituent,molecule,product,bond dissociation enthalpy (kcal/mol)
2-thienyl,c1ccc(Cc2cccs2)cc1 (2-benzylthiophene),[CH](c1ccccc1)c1cccs1 + [H],80.3
formyl,O=CCc1ccccc1,O=C[CH]c1ccccc1 + [H],82.6
4-cyanophenyl,N#Cc1ccc(Cc2ccccc2)cc1,N#Cc1ccc([CH]c2ccccc2)cc1 + [H],82.7
methylthio,CSCc1ccccc1,CS[CH]c1ccccc1 + [H],83.8
2-hydroxyethyl,OCCCc1ccccc1,OCC[CH]c1ccccc1 + [H],88.1
carbamoyl,NC(=O)Cc1ccccc1,NC(=O)[CH]c1ccccc1 + [H],88.8
cyanomethyl,N#CCCc1ccccc1,N#CC[CH]c1ccccc1 + [H],89.4
benzyl,c1ccc(CCc2ccccc2)cc1,[CH](Cc1ccccc1)c1ccccc1 + [H],89.4

substituent,molecule,product,bond dissociation enthalpy (kcal/mol)
amino,NCc1cccc(S)c1,N[CH]c1cccc(S)c1 + [H],80.1
hydroxy,OCc1cccc(S)c1,O[CH]c1cccc(S)c1 + [H],83.1
4-fluorophenyl,Fc1ccc(Cc2cccc(S)c2)cc1,Fc1ccc([CH]c2cccc(S)c2)cc1 + [H],83.1
chloro,Sc1cccc(CCl)c1,Sc1cccc([CH]Cl)c1 + [H],86.2
carbamoyl,NC(=O)Cc1cccc(S)c1,NC(=O)[CH]c1cccc(S)c1 + [H],86.4
2-hydroxyethyl,OCCCc1cccc(S)c1,OCC[CH]c1cccc(S)c1 + [H],87.7
dimethylphosphino,CP(C)Cc1cccc(S)c1,CP(C)[CH]c1cccc(S)c1 + [H],87.8
propargyl,C#CCCc1cccc(S)c1,C#CC[CH]c1cccc(S)c1 + [H],90.0